**Conformers, computed (isolated molecules, atoms numbered as in the SMILES, hydrogens last, ±0.4 kJ/mol)**

CP(C)C[C@H](S)Br:

conformer: shape, relative energy (kJ/mol)
- 1: C1-P2-C4-C5 104°; P2-C4-C5-S6 62°; C4-C5-S6-H17 -51°, 0.00
- 2: C1-P2-C4-C5 97°; P2-C4-C5-S6 -64°; C4-C5-S6-H17 -56°, 1.38
- 3: C1-P2-C4-C5 96°; P2-C4-C5-S6 -70°; C4-C5-S6-H17 174°, 1.65
- 4: C1-P2-C4-C5 -101°; P2-C4-C5-S6 -172°; C4-C5-S6-H17 178°, 2.27
- 5: C1-P2-C4-C5 -179°; P2-C4-C5-S6 -68°; C4-C5-S6-H17 50°, 2.51

17
CP(C)C[C@H](S)Br conformer 1, 0.00 kJ/mol
C 1.540 -1.160 -0.520
P 0.152 -0.652 0.566
C 1.109 0.279 1.827
C -0.522 0.809 -0.364
C -1.809 0.546 -1.130
S -3.198 0.067 -0.104
Br -1.466 -0.746 -2.581
H 1.152 -1.629 -1.421
H 2.146 -1.891 0.016
H 2.170 -0.313 -0.796
H 0.428 0.756 2.531
H 1.735 -0.418 2.383
H 1.748 1.040 1.376
H 0.234 1.203 -1.047
H -0.747 1.579 0.378
H -2.133 1.436 -1.661
H -2.539 -0.904 0.547

17
CP(C)C[C@H](S)Br conformer 2, 1.38 kJ/mol
C 0.607 0.846 1.583
P 0.950 -0.472 0.352
C 0.236 -1.890 1.278
C -0.458 -0.248 -0.840
C -0.084 0.574 -2.057
S 0.376 2.273 -1.714
Br -1.543 0.467 -3.375
H 0.899 1.814 1.184
H 1.205 0.648 2.473
H -0.447 0.872 1.867
H 0.248 -2.783 0.655
H 0.849 -2.084 2.157
H -0.788 -1.693 1.600
H -1.330 0.188 -0.345
H -0.740 -1.247 -1.178
H 0.774 0.145 -2.568
H -0.756 2.591 -1.071

17
CP(C)C[C@H](S)Br conformer 3, 1.65 kJ/mol
C 1.197 0.487 -1.452
P 0.840 -0.701 -0.099
C 2.060 -0.077 1.126
C -0.669 0.061 0.678
C -1.965 -0.541 0.175
S -2.250 -0.072 -1.535
Br -3.453 0.015 1.339
H 1.141 1.522 -1.109
H 2.206 0.293 -1.818
H 0.505 0.342 -2.279
H 1.932 -0.596 2.074
H 3.065 -0.285 0.761
H 1.961 0.998 1.289
H -0.597 -0.147 1.746
H -0.679 1.147 0.553
H -1.955 -1.622 0.266
H -3.339 -0.826 -1.715

17
CP(C)C[C@H](S)Br conformer 4, 2.27 kJ/mol
C -0.493 -1.751 -1.016
P -1.043 -0.461 0.168
C -2.027 0.563 -0.999
C 0.449 0.641 0.240
C 1.323 0.427 1.460
S 2.574 1.719 1.513
Br 2.131 -1.364 1.437
H -0.010 -1.314 -1.892
H -1.369 -2.313 -1.340
H 0.196 -2.438 -0.532
H -2.367 1.469 -0.501
H -1.452 0.836 -1.886
H -2.905 -0.000 -1.311
H 0.066 1.664 0.298
H 1.048 0.562 -0.670
H 0.735 0.429 2.372
H 3.145 1.331 2.659

CP(C)CCBr:

- 1: C1-P2-C4-C5 78°; P2-C4-C5-Br6 179°, 0.00
- 2: C1-P2-C4-C5 -51°; P2-C4-C5-Br6 180°, 2.77
- 3: C1-P2-C4-C5 -164°; P2-C4-C5-Br6 -61°, 5.74
- 4: C1-P2-C4-C5 -58°; P2-C4-C5-Br6 -88°, 10.99

16
CP(C)CCBr conformer 1, 0.00 kJ/mol
C 0.526 -0.082 1.721
P 1.035 -0.198 -0.041
C 0.768 -1.995 -0.302
C -0.522 0.402 -0.845
C -0.633 1.906 -0.771
Br -2.265 2.540 -1.634
H 1.268 -0.584 2.341
H 0.488 0.960 2.034
H -0.449 -0.543 1.891
H 1.536 -2.558 0.226
H -0.213 -2.314 0.052
H 0.855 -2.225 -1.364
H -0.491 0.088 -1.890
H -1.391 -0.069 -0.381
H 0.183 2.402 -1.286
H -0.694 2.271 0.250

16
CP(C)CCBr conformer 2, 2.77 kJ/mol
C -0.974 -1.552 -0.478
P 0.048 -0.261 -1.297
C -1.035 1.200 -1.031
C 1.364 0.025 -0.024
C 0.896 0.302 1.384
Br 2.413 0.578 2.588
H -1.815 -1.788 -1.129
H -0.384 -2.460 -0.357
H -1.364 -1.246 0.492
H -1.869 1.143 -1.729
H -1.436 1.264 -0.020
H -0.479 2.110 -1.254
H 2.007 -0.857 -0.036
H 1.972 0.856 -0.385
H 0.346 -0.527 1.815
H 0.310 1.211 1.461

16
CP(C)CCBr conformer 3, 5.74 kJ/mol
C 0.684 -1.441 1.458
P -0.485 -0.920 0.139
C -1.310 0.467 1.020
C 0.720 0.058 -0.870
C 0.099 0.995 -1.884
Br -0.981 0.051 -3.202
H 1.411 -2.139 1.044
H 1.214 -0.594 1.898
H 0.134 -1.959 2.243
H -1.996 0.982 0.348
H -1.900 0.061 1.841
H -0.592 1.184 1.423
H 1.338 0.663 -0.197
H 1.380 -0.648 -1.378
H 0.853 1.522 -2.460
H -0.569 1.717 -1.423

16
CP(C)CCBr conformer 4, 10.99 kJ/mol
C 1.295 -1.390 0.169
P 1.117 0.396 0.566
C 0.983 1.053 -1.142
C -0.633 0.413 1.173
C -1.755 -0.066 0.268
Br -2.470 1.362 -0.852
H 1.237 -1.978 1.084
H 0.545 -1.752 -0.536
H 2.279 -1.551 -0.268
H 0.716 2.108 -1.118
H 1.964 0.961 -1.608
H 0.252 0.522 -1.751
H -0.613 -0.232 2.057
H -0.855 1.415 1.539
H -2.611 -0.412 0.838
H -1.449 -0.849 -0.420

CS(=O)(=O)[C@H](Br)CC(=O)O:

- 1: C1-S2-C5-Br6 -58°; S2-C5-C7-C8 -164°; C5-C7-C8-O9 21°; C7-C8-O10-H17 -178°, 0.00
- 2: C1-S2-C5-Br6 60°; S2-C5-C7-C8 -161°; C5-C7-C8-O9 22°; C7-C8-O10-H17 -177°, 4.58
- 3: C1-S2-C5-Br6 -56°; S2-C5-C7-C8 -174°; C5-C7-C8-O9 -137°; C7-C8-O10-H17 179°, 4.61
- 4: C1-S2-C5-Br6 -65°; S2-C5-C7-C8 -84°; C5-C7-C8-O9 -34°; C7-C8-O10-H17 178°, 5.15
- 5: C1-S2-C5-Br6 60°; S2-C5-C7-C8 -172°; C5-C7-C8-O9 -136°; C7-C8-O10-H17 179°, 7.46

17
CS(=O)(=O)[C@H](Br)CC(=O)O conformer 1, 0.00 kJ/mol
C 0.847 1.440 2.307
S 0.066 1.445 0.728
O 0.802 2.294 -0.156
O -1.341 1.653 0.922
C 0.200 -0.251 0.149
Br 2.046 -0.821 0.079
C -0.455 -0.343 -1.213
C -0.725 -1.777 -1.584
O -0.806 -2.691 -0.808
O -0.905 -1.910 -2.908
H 0.665 2.434 2.709
H 0.378 0.688 2.936
H 1.910 1.260 2.188
H -0.300 -0.891 0.872
H -1.421 0.169 -1.178
H 0.150 0.142 -1.975
H -1.111 -2.840 -3.068

17
CS(=O)(=O)[C@H](Br)CC(=O)O conformer 2, 4.58 kJ/mol
C -0.387 2.356 0.609
S -1.191 0.863 1.094
O -1.376 0.883 2.510
O -2.306 0.645 0.218
C -0.029 -0.452 0.704
Br 1.632 -0.214 1.662
C 0.209 -0.606 -0.782
C 0.789 -1.962 -1.096
O 0.690 -2.934 -0.398
O 1.409 -1.962 -2.288
H 0.511 2.494 1.202
H -1.111 3.140 0.818
H -0.171 2.322 -0.455
H -0.498 -1.343 1.118
H -0.749 -0.535 -1.302
H 0.865 0.170 -1.173
H 1.715 -2.865 -2.440

17
CS(=O)(=O)[C@H](Br)CC(=O)O conformer 3, 4.61 kJ/mol
C -0.675 -0.191 -2.682
S -0.684 -0.960 -1.097
O 0.075 -2.170 -1.162
O -2.033 -0.977 -0.610
C 0.170 0.203 -0.020
Br 1.937 0.613 -0.691
C 0.236 -0.403 1.370
C 0.807 0.545 2.391
O 1.597 0.247 3.242
O 0.294 1.787 2.261
H -1.293 -0.834 -3.305
H -1.122 0.797 -2.602
H 0.340 -0.146 -3.061
H -0.396 1.129 -0.033
H -0.783 -0.653 1.677
H 0.833 -1.311 1.368
H 0.697 2.324 2.954

17
CS(=O)(=O)[C@H](Br)CC(=O)O conformer 4, 5.15 kJ/mol
C 0.504 -2.578 0.373
S 0.055 -0.955 0.888
O 0.669 -0.679 2.150
O -1.362 -0.795 0.730
C 0.778 0.120 -0.363
Br 2.705 0.021 -0.305
C 0.271 1.532 -0.124
C -1.083 1.727 -0.766
O -1.435 1.200 -1.787
O -1.825 2.617 -0.092
H 1.584 -2.680 0.404
H 0.106 -2.757 -0.622
H 0.036 -3.245 1.094
H 0.460 -0.243 -1.337
H 0.951 2.236 -0.604
H 0.240 1.772 0.937
H -2.655 2.707 -0.577

CS(=O)(=O)[C@H](Br)Cc1cccs1:

- 1: C1-S2-C5-Br6 51°; S2-C5-C7-C8 58°; C5-C7-C8-C9 -104°, 0.00
- 2: C1-S2-C5-Br6 -55°; S2-C5-C7-C8 -172°; C5-C7-C8-C9 -102°, 0.21
- 3: C1-S2-C5-Br6 -55°; S2-C5-C7-C8 -167°; C5-C7-C8-C9 81°, 2.13
- 4: C1-S2-C5-Br6 61°; S2-C5-C7-C8 -165°; C5-C7-C8-C9 76°, 5.47
- 5: C1-S2-C5-Br6 -157°; S2-C5-C7-C8 -64°; C5-C7-C8-C9 109°, 6.18

CS(=O)(=O)C[C@H](Br)CC#N:

- 1: C1-S2-C5-C6 176°; S2-C5-C6-Br7 -166°; C5-C6-C8-C9 54°, 0.00
- 2: C1-S2-C5-C6 166°; S2-C5-C6-Br7 -171°; C5-C6-C8-C9 -177°, 5.49
- 3: C1-S2-C5-C6 76°; S2-C5-C6-Br7 -161°; C5-C6-C8-C9 -175°, 7.04
- 4: C1-S2-C5-C6 -87°; S2-C5-C6-Br7 64°; C5-C6-C8-C9 -60°, 8.77
- 5: C1-S2-C5-C6 -80°; S2-C5-C6-Br7 70°; C5-C6-C8-C9 -167°, 11.29

18
CS(=O)(=O)C[C@H](Br)CC#N conformer 1, 0.00 kJ/mol
C -2.675 0.408 0.480
S -1.307 -0.547 -0.091
O -1.427 -1.880 0.423
O -1.172 -0.340 -1.505
C 0.083 0.217 0.735
C 1.361 -0.547 0.435
Br 2.725 0.056 1.692
C 1.875 -0.383 -0.994
C 2.032 1.025 -1.358
N 2.119 2.148 -1.615
H -3.549 -0.012 -0.014
H -2.762 0.304 1.557
H -2.535 1.443 0.182
H 0.153 1.255 0.407
H -0.138 0.178 1.800
H 1.227 -1.603 0.650
H 1.158 -0.832 -1.682
H 2.831 -0.890 -1.100

18
CS(=O)(=O)C[C@H](Br)CC#N conformer 2, 5.49 kJ/mol
C -1.645 0.555 2.337
S -0.192 0.479 1.340
O 0.295 1.812 1.135
O 0.676 -0.523 1.890
C -0.816 -0.108 -0.232
C 0.212 0.086 -1.334
Br -0.670 -0.322 -3.025
C 1.442 -0.799 -1.168
C 2.442 -0.552 -2.204
N 3.237 -0.344 -3.017
H -1.305 0.872 3.321
H -2.331 1.285 1.920
H -2.091 -0.434 2.396
H -1.089 -1.156 -0.115
H -1.706 0.479 -0.452
H 0.496 1.132 -1.403
H 1.152 -1.850 -1.196
H 1.893 -0.609 -0.193

18
CS(=O)(=O)C[C@H](Br)CC#N conformer 3, 7.04 kJ/mol
C -2.112 -1.103 -0.801
S -0.573 -1.610 -0.098
O -0.256 -2.908 -0.609
O -0.641 -1.384 1.318
C 0.614 -0.474 -0.804
C 0.583 0.920 -0.199
Br 1.460 2.140 -1.446
C 1.284 0.985 1.153
C 1.142 2.294 1.785
N 1.006 3.328 2.283
H -2.857 -1.767 -0.370
H -2.071 -1.228 -1.879
H -2.327 -0.075 -0.522
H 0.411 -0.452 -1.873
H 1.581 -0.955 -0.654
H -0.432 1.299 -0.117
H 2.343 0.760 1.029
H 0.844 0.230 1.806

18
CS(=O)(=O)C[C@H](Br)CC#N conformer 4, 8.77 kJ/mol
C -1.885 0.179 1.784
S -1.354 0.660 0.172
O -0.498 1.805 0.303
O -2.519 0.720 -0.657
C -0.390 -0.711 -0.467
C 1.094 -0.798 -0.154
Br 1.446 -1.017 1.752
C 1.943 0.366 -0.667
C 1.829 0.454 -2.124
N 1.707 0.472 -3.273
H -2.534 0.989 2.109
H -1.030 0.079 2.443
H -2.450 -0.746 1.711
H -0.513 -0.597 -1.548
H -0.906 -1.623 -0.170
H 1.458 -1.726 -0.587
H 2.985 0.193 -0.406
H 1.616 1.302 -0.222

CS(=O)(=O)C[C@H](Cl)Br:

- 1: C1-S2-C5-C6 83°; S2-C5-C6-Cl7 -75°, 0.00
- 2: C1-S2-C5-C6 -158°; S2-C5-C6-Cl7 -70°, 8.75
- 3: C1-S2-C5-C6 -78°; S2-C5-C6-Cl7 -84°, 14.07
- 4: C1-S2-C5-C6 -45°; S2-C5-C6-Cl7 77°, 17.61
- 5: C1-S2-C5-C6 -86°; S2-C5-C6-Cl7 57°, 18.47

14
CS(=O)(=O)C[C@H](Cl)Br conformer 1, 0.00 kJ/mol
C -1.535 0.776 -0.869
S 0.006 -0.021 -1.181
O -0.233 -1.425 -1.355
O 0.686 0.734 -2.191
C 0.992 0.160 0.307
C 0.700 -0.871 1.371
Cl -0.823 -0.549 2.216
Br 2.163 -0.903 2.644
H -2.083 0.692 -1.805
H -1.354 1.820 -0.631
H -2.058 0.264 -0.069
H 0.902 1.178 0.683
H 2.004 0.014 -0.071
H 0.633 -1.868 0.952

14
CS(=O)(=O)C[C@H](Cl)Br conformer 2, 8.75 kJ/mol
C -1.497 0.038 1.529
S -0.542 -0.797 0.301
O -1.374 -1.016 -0.847
O 0.129 -1.889 0.934
C 0.654 0.463 -0.163
C 1.229 0.191 -1.535
Cl 2.278 -1.223 -1.541
Br 2.202 1.767 -2.122
H -0.845 0.338 2.345
H -2.221 -0.695 1.880
H -2.003 0.888 1.082
H 0.109 1.406 -0.191
H 1.433 0.501 0.595
H 0.448 0.027 -2.268

14
CS(=O)(=O)C[C@H](Cl)Br conformer 3, 14.07 kJ/mol
C 0.172 -0.681 -1.737
S -0.938 -0.687 -0.361
O -2.252 -0.406 -0.852
O -0.675 -1.864 0.409
C -0.428 0.753 0.573
C 0.822 0.527 1.404
Cl 0.449 -0.226 2.950
Br 1.726 2.228 1.681
H -0.069 -1.575 -2.306
H 1.199 -0.734 -1.384
H -0.001 0.208 -2.336
H -1.276 1.012 1.205
H -0.278 1.549 -0.155
H 1.550 -0.104 0.908

14
CS(=O)(=O)C[C@H](Cl)Br conformer 4, 17.61 kJ/mol
C 1.505 0.552 -0.765
S 0.213 -0.601 -1.089
O 0.690 -1.909 -0.761
O -0.310 -0.333 -2.396
C -1.142 -0.200 0.025
C -0.903 0.091 1.493
Cl -0.251 1.724 1.749
Br 0.189 -1.226 2.391
H 1.139 1.562 -0.916
H 2.272 0.308 -1.499
H 1.880 0.405 0.243
H -1.663 0.645 -0.423
H -1.767 -1.090 -0.065
H -1.852 0.070 2.014